Isomers (calculated, isolated molecules, 298.15 K):

**C12H23F2NO4SSi (±1.3 kJ/mol)**

isomer: ΔH relative to the lowest isomer listed (kJ/mol)
- COC(=O)[C@H]1CCC[C@@](NOCO[Si](C)(C)C)(C(F)F)S1: 0
- COC(=O)[C@H]1CCC[C@](NOCO[Si](C)(C)C)(C(F)F)S1: 6

**C3H6ClN3O3 (±1.9 kJ/mol)**

- O=C(NCCl)NC[N+](=O)[O-]: 0
- N[C@H](Cl)C(=O)NC[N+](=O)[O-]: 22
- N[C@H](C(=O)NCCl)[N+](=O)[O-]: 25

**C10H16 (±0.8 kJ/mol)**

- C=CC[C@H]1C=CCC[C@@H]1C: 0
- C=CC[C@H]1C=CCC[C@H]1C: 4

**C15H22N2 (±1.1 kJ/mol)**

- CN(c1ccccc1)[C@]12CCCCC[C@H]1CN2: 0
- CN(c1ccccc1)[C@]12CCCCC[C@@H]1CN2: 22

**C6H9NS (±1.5 kJ/mol)**

- C[C@H]1CS[C@H](C#N)C1: 0
- CS[C@H]1C[C@H]1CC#N: 95

**C7H6N4O3 (±3 kJ/mol)**

- N#CCOC(=O)c1ccnn1C(N)=O: 0
- CC(=O)O/N=C/c1ncnc(C=O)n1: 175
- N#Cc1c(CO)[nH]c2c1[C@H]([N+](=O)[O-])N2: 490

**C9H17P (±1.9 kJ/mol)**

- CC[C@H]1CCC=C1P(C)C: 0
- CP(C)[C@H]1CC[C@H]2CC[C@H]21: 30
- C=C(/C=C/C(C)C)P(C)C: 55
- C=CCC[C@H](C=C)P(C)C: 83
- CC/C(=C\P(C)C)C1CC1: 96
- C1CC(C[P@H]C2CCC2)C1: 152

**C10H12FN3O2 (±1.1 kJ/mol)**

- CC(=O)C#C[C@H](O)Cc1cnn([C@H](N)F)c1: 0
- CC(=O)C#C[C@H](O)Cc1cnn([C@@H](N)F)c1: 4